Computed conformers (gas phase, atoms numbered as in the SMILES, hydrogens last, ±0.1 kcal/mol)

O=C(OCC(F)(F)F)[C@@H](O)[N+](=O)[O-]

conformer: shape | energy above the lowest (kcal/mol)
- 1: O1-C2-O3-C4 -1°; C2-O3-C4-C5 179°; O3-C4-C5-F6 -179°; O1-C2-C9-O10 -13°; C2-C9-O10-H17 30° | 0.00
- 2: O1-C2-O3-C4 -6°; C2-O3-C4-C5 -101°; O3-C4-C5-F6 58°; O1-C2-C9-O10 -16°; C2-C9-O10-H17 32° | 0.09
- 3: O1-C2-O3-C4 -6°; C2-O3-C4-C5 -100°; O3-C4-C5-F6 -63°; O1-C2-C9-O10 -12°; C2-C9-O10-H17 30° | 0.11
- 4: O1-C2-O3-C4 0°; C2-O3-C4-C5 -175°; O3-C4-C5-F6 -60°; O1-C2-C9-O10 123°; C2-C9-O10-H17 70° | 1.27

C[Si](C)(C)[C@@H]1OCC[C@H]1NC(=O)Nc1ccccc1

- 1: C1-Si2-C5-O6 -169°; C8-C9-N10-C11 -147°; C9-N10-C11-O12 9°; N10-C11-N13-C14 -178°; C11-N13-C14-C15 -8° | 0.00
- 2: C1-Si2-C5-O6 61°; C8-C9-N10-C11 -82°; C9-N10-C11-O12 8°; N10-C11-N13-C14 9°; C11-N13-C14-C15 127° | 0.04
- 3: C1-Si2-C5-O6 -61°; C8-C9-N10-C11 -76°; C9-N10-C11-O12 -9°; N10-C11-N13-C14 179°; C11-N13-C14-C15 -175° | 0.28
- 4: C1-Si2-C5-O6 66°; C8-C9-N10-C11 -173°; C9-N10-C11-O12 -8°; N10-C11-N13-C14 -6°; C11-N13-C14-C15 -128° | 0.34
- 5: C1-Si2-C5-O6 -52°; C8-C9-N10-C11 -176°; C9-N10-C11-O12 11°; N10-C11-N13-C14 -180°; C11-N13-C14-C15 -6° | 0.52

CCO[C@@H]1C[C@@H](Cc2ncccn2)OCN1

- 1: C1-C2-O3-C4 83°; C2-O3-C4-C5 -170°; C5-C6-C7-C8 -64°; C6-C7-C8-N9 -73°; O3 on C4 axial; C7 on C6 equatorial | 0.00
- 2: C1-C2-O3-C4 -108°; C2-O3-C4-C5 -173°; C5-C6-C7-C8 180°; C6-C7-C8-N9 57°; O3 on C4 axial; C7 on C6 equatorial | 0.29
- 3: C1-C2-O3-C4 178°; C2-O3-C4-C5 -172°; C5-C6-C7-C8 69°; C6-C7-C8-N9 102°; O3 on C4 axial; C7 on C6 equatorial | 0.36
- 4: C1-C2-O3-C4 -179°; C2-O3-C4-C5 -168°; C5-C6-C7-C8 175°; C6-C7-C8-N9 71°; O3 on C4 equatorial; C7 on C6 axial | 0.43

CCO[C@@H]1C[C@H](Cc2ncccn2)OCN1

- 1: C1-C2-O3-C4 -177°; C2-O3-C4-C5 -75°; C5-C6-C7-C8 178°; C6-C7-C8-N9 -57°; O3 on C4 equatorial; C7 on C6 equatorial | 0.00
- 2: C1-C2-O3-C4 179°; C2-O3-C4-C5 -172°; C5-C6-C7-C8 -180°; C6-C7-C8-N9 120° | 1.82
- 3: C1-C2-O3-C4 163°; C2-O3-C4-C5 54°; C5-C6-C7-C8 63°; C6-C7-C8-N9 -108°; O3 on C4 equatorial; C7 on C6 equatorial | 2.11
- 4: C1-C2-O3-C4 178°; C2-O3-C4-C5 -80°; C5-C6-C7-C8 69°; C6-C7-C8-N9 76°; O3 on C4 axial; C7 on C6 axial | 2.30
- 5: C1-C2-O3-C4 -107°; C2-O3-C4-C5 58°; C5-C6-C7-C8 63°; C6-C7-C8-N9 65°; O3 on C4 equatorial; C7 on C6 equatorial | 3.00

O[C@@H]1CO[C@@H]2[C@@H](OC(F)(F)F)SOC[C@@H]3CCN[C@]32[C@H]1C(F)F

- 1: H24-O1-C2-C3 -176°; C5-C6-O7-C8 -131°; C6-O7-C8-F9 65°; C19-C20-C21-F22 168°; O1 on C2 equatorial; C6 on C5 axial; N18 on C19 axial; C15 on C19 equatorial; C21 on C20 equatorial | 0.00
- 2: H24-O1-C2-C3 178°; C5-C6-O7-C8 -130°; C6-O7-C8-F9 62°; C19-C20-C21-F22 168°; O1 on C2 equatorial; C6 on C5 axial; N18 on C19 axial; C15 on C19 equatorial; C21 on C20 equatorial | 1.83
- 3: H24-O1-C2-C3 177°; C5-C6-O7-C8 -101°; C6-O7-C8-F9 60°; C19-C20-C21-F22 170°; O1 on C2 equatorial; C6 on C5 axial; N18 on C19 axial; C15 on C19 equatorial; C21 on C20 equatorial | 2.06
- 4: H24-O1-C2-C3 -175°; C5-C6-O7-C8 65°; C6-O7-C8-F9 -70°; C19-C20-C21-F22 -76°; O1 on C2 equatorial; C6 on C5 axial; N18 on C19 axial; C15 on C19 equatorial; C21 on C20 equatorial | 2.46
- 5: H24-O1-C2-C3 -77°; C5-C6-O7-C8 -130°; C6-O7-C8-F9 -58°; C19-C20-C21-F22 51°; O1 on C2 equatorial; C6 on C5 axial; N18 on C19 axial; C15 on C19 equatorial; C21 on C20 equatorial | 3.01

O[C@@H]1CO[C@@H]2[C@@H](OC(F)(F)F)SOC[C@H]3CCN[C@@]32[C@H]1C(F)F

- 1: H24-O1-C2-C3 -170°; C5-C6-O7-C8 -149°; C6-O7-C8-F9 -54°; C19-C20-C21-F22 -79° | 0.00
- 2: H24-O1-C2-C3 75°; C5-C6-O7-C8 -128°; C6-O7-C8-F9 59°; C19-C20-C21-F22 -64°; O1 on C2 axial; C6 on C5 equatorial; N18 on C19 axial; C15 on C19 equatorial; C21 on C20 axial; hydrogen bond O1-H···N18 1.92 Å | 0.10
- 3: H24-O1-C2-C3 -70°; C5-C6-O7-C8 -147°; C6-O7-C8-F9 -174°; C19-C20-C21-F22 51° | 1.04
- 4: H24-O1-C2-C3 -172°; C5-C6-O7-C8 -147°; C6-O7-C8-F9 67°; C19-C20-C21-F22 179° | 1.29